## Bonds broken and formed, computed (isolated molecules, 298.15 K, bond dissociation enthalpies in kcal/mol, ±0.5 kcal/mol)

CC(CCF)C1CC1 + S -> SC1CC1 + CCCCF; broken C-C in CC(CCF)C1CC1 97.8, S-H in S 90.9; formed C-S in SC1CC1 83.5, C-H in CCCCF 98.9; ΔH 188.7 - 182.4 = 6.3 kcal/mol

CC(CCF)[N+](=O)[O-] + [H][H] -> CC(C)[N+](=O)[O-] + CF; broken C-C in CC(CCF)[N+](=O)[O-] 93.2, H-H in [H][H] 104.1; formed C-H in CC(C)[N+](=O)[O-] 103.1, C-H in CF 101.0; ΔH 197.3 - 204.1 = -6.8 kcal/mol